Electron affinities of radicals (computed, gas phase, 298.15 K, ±0.03 eV):

radical	anion	electron affinity (eV)
CCOC1(C(=O)[N]C2CCCCC2)CCCNC1	CCOC1(C(=O)[N-]C2CCCCC2)CCCNC1	3.008